## Computed bond strengths of CC(=O)C1C=CCCC1 (gas phase, 298.15 K, from a machine-learned potential, ±2 kJ/mol)

bond: radicals formed, bond dissociation enthalpy (kJ/mol)
- C-H: CC(=O)C1[C]=CCCC1 + [H], 456.9
- C-H: CC(=O)C1C=[C]CCC1 + [H], 456.3
- C-H: CC(=O)C1[CH]CCC=C1 + [H], 415.4
- C-H: CC(=O)C1C=CC[CH]C1 + [H], 414.8
- C-H: [CH2]C(=O)C1C=CCCC1 + [H], 403.8
- C-H: CC(=O)C1C=C[CH]CC1 + [H], 351.0
- C-C: [CH3] + O=[C]C1C=CCCC1, 350.9
- C-H: CC(=O)[C]1C=CCCC1 + [H], 325.8
- C-C: C[C]=O + [CH]1C=CCCC1, 281.1